Calculated length of the C:N bond by substituent (isolated molecules):

substituent,molecule,length of the C:N bond (Å)
bromo,C#Cc1cc(Br)no1,1.307
H,C#Cc1ccno1,1.308
acetoxy,C#Cc1cc(OC(C)=O)no1,1.309
aminomethyl,C#Cc1cc(CN)no1,1.310
tert-butyl,C#Cc1cc(C(C)(C)C)no1,1.310
methoxy,C#Cc1cc(OC)no1,1.310
methylthio,C#Cc1cc(SC)no1,1.313